Calculated electron affinities of radicals (isolated molecules, 298.15 K, ±2 kJ/mol)

radical,anion,electron affinity (kJ/mol)
CS[CH]C(=O)NCBr,CS[CH-]C(=O)NCBr,219.4
O=C([CH]B(O)O)N=CCc1ccccc1,O=C([CH-]B(O)O)N=CCc1ccccc1,269.7
[O]B(O)CC(=O)N=CCc1ccccc1,O=C(CB([O-])O)N=CCc1ccccc1,326.7
O=C[CH]C=NCCl,O=C[CH-]C=NCCl,277.2
[CH2]S(=O)CSCc1ccc(F)cc1,[CH2-]S(=O)CSCc1ccc(F)cc1,208.8
CS(=O)[CH]SCc1ccc(F)cc1,CS(=O)[CH-]SCc1ccc(F)cc1,217.9
CC(C)(C)c1ccc(C[O])cc1,CC(C)(C)c1ccc(C[O-])cc1,205.7
O=C([CH]O)NCC(F)(F)F,O=C([CH-]O)NCC(F)(F)F,136.8
[O]CC(=O)NCC(F)(F)F,O=C(C[O-])NCC(F)(F)F,277.6
O=C(CO)[N]CC(F)(F)F,O=C(CO)[N-]CC(F)(F)F,352.7
CCCOC(=O)[C](N)Cl,CCCOC(=O)[C-](N)Cl,132.1